# Calculated deprotonation enthalpies (isolated molecules, 298.15 K, ±0.5 kcal/mol)

## O=C(CS)OCc1ccccc1

ion formed             atom  deprotonation enthalpy (kcal/mol)
O=C(C[S-])OCc1ccccc1   S     342.4
O=C([CH-]S)OCc1ccccc1  C     355.9

## CC(C)(C)C1CC(=O)N(C(F)(F)F)C1

ion formed                         atom  deprotonation enthalpy (kcal/mol)
CC(C)(C)C1[CH-]C(=O)N(C(F)(F)F)C1  C     357.7

## COP(=O)(OC)Oc1ccc(CO)o1

ion formed                  atom  deprotonation enthalpy (kcal/mol)
COP(=O)(OC)Oc1ccc(C[O-])o1  O     366.4

## NC1CCN(N)C1

ion formed       atom  deprotonation enthalpy (kcal/mol)
[NH-]N1CCC(N)C1  N     389.6
[NH-]C1CCN(N)C1  N     390.5

## CN(C)NCC(=O)O

ion formed         atom  deprotonation enthalpy (kcal/mol)
CN(C)NCC(=O)[O-]   O     340.2
CN(C)N[CH-]C(=O)O  C     363.3

## NC(=O)c1cc2ccc(CO)cc2o1

ion formed                   atom  deprotonation enthalpy (kcal/mol)
[NH-]C(=O)c1cc2ccc(CO)cc2o1  N     350.9
NC(=O)c1cc2ccc(C[O-])cc2o1   O     361.9

## CC#CC(OC(C)=O)c1ccccc1

ion formed                   atom  deprotonation enthalpy (kcal/mol)
[CH2-]C(=O)OC(C#CC)c1ccccc1  C     365.9

## CCC(N)(O)CC1CO1

ion formed           atom  deprotonation enthalpy (kcal/mol)
CCC(N)([O-])CC1CO1   O     366.7
CCC([NH-])(O)CC1CO1  N     377.6

## O=CC(Br)NC(=O)c1ccccc1

ion formed                 atom  deprotonation enthalpy (kcal/mol)
O=C[C-](Br)NC(=O)c1ccccc1  C     344.7

## COC(=O)C1CCC(O)CC1

ion formed             atom  deprotonation enthalpy (kcal/mol)
COC(=O)[C-]1CCC(O)CC1  C     368.7
COC(=O)C1CCC([O-])CC1  O     370.7

## Nc1ccc2c(Br)c[nH]c2c1

ion formed             atom  deprotonation enthalpy (kcal/mol)
Nc1ccc2c(Br)c[n-]c2c1  N     343.6